# Geometry and vibrations, computed (isolated molecules, Å, at the energy minimum)

## O=[N+]([O-])c1ccc(/C=C/C=C\S)cc1, C10H9NO2S

23
C10H9NO2S
C 0.3675 1.2540 -0.1985
C -0.6171 -2.3920 -0.3238
C 1.1147 2.9017 1.4545
C -0.4762 -0.1837 -2.0075
C -0.1723 -1.1763 0.1643
N -1.4547 -3.7685 -2.1809
H 0.5192 0.8611 1.8670
H -0.6768 -3.2663 0.3044
C 0.6449 1.5910 1.0752
O -1.7733 -3.8205 -3.3602
C -0.9881 -2.4816 -1.6590
S 1.0432 2.2846 4.1175
H 0.4837 2.0130 -0.9651
C 1.3465 3.2969 2.7190
O -1.4960 -4.7132 -1.4059
H 1.2928 3.6185 0.6627
C -0.0957 -0.0492 -0.6669
H 1.7060 4.2938 2.9241
C -0.9256 -1.3937 -2.5133
H 1.6730 3.0666 4.9966
H -0.4203 0.6769 -2.6600
H -1.2228 -1.5043 -3.5438
H 0.1274 -1.1086 1.1997

Harmonic vibrations (cm^-1): 15, 50, 56, 58, 105, 127, 153, 175, 250, 270, 315, 373, 415, 438, 468, 520, 530, 594, 642, 680, 692, 720, 760, 768, 839, 842, 852, 879, 890, 935, 981, 983, 994, 997, 1031, 1113, 1126, 1134, 1202, 1215, 1246, 1300, 1327, 1346, 1349, 1384, 1390, 1445, 1534, 1580, 1616, 1645, 1649, 1677, 2729, 3146, 3159, 3171, 3189, 3203, 3211, 3236, 3236
Zero-point energy: 105.7 kcal/mol
Entropy at 298.15 K (vibrations below 60 cm^-1 counted as 60): 491.6 J/(mol K)
Rotational constants (GHz): 1.933, 0.196, 0.178

## O=[N+]([O-])c1ccc(/C=C/C=C\[SiH3])cc1, C10H11NO2Si

25
C10H11NO2Si
H 2.8524 0.3488 4.2595
O -2.8951 0.4966 -4.5344
C -1.7442 -1.9238 -2.2131
O -3.1626 -1.6531 -4.5026
H 0.3091 -1.9588 1.2140
C -1.0156 -1.9810 -1.0344
C 0.9062 0.0278 1.4547
H 1.6164 -1.2404 3.0375
C 1.6443 -0.2162 2.6764
H -2.1397 -2.8108 -2.6813
C -1.4736 0.4876 -2.2306
Si 2.5569 2.5072 2.9595
C -0.7467 0.4114 -1.0553
H 2.6677 3.2679 4.2178
C 0.2610 -0.9563 0.8011
H 0.8933 1.0397 1.0685
H 1.4112 3.0239 2.1850
H -1.6705 1.4312 -2.7138
H 3.7870 2.7250 2.1716
C -0.5027 -0.8234 -0.4373
C 2.3466 0.7052 3.3674
N -2.7313 -0.6081 -4.0373
C -1.9607 -0.6851 -2.7926
H -0.8369 -2.9393 -0.5660
H -0.3726 1.3240 -0.6144

Harmonic vibrations (cm^-1): 8, 19, 55, 58, 62, 135, 150, 160, 245, 267, 291, 356, 376, 417, 459, 504, 520, 549, 633, 642, 643, 689, 698, 754, 772, 778, 841, 844, 858, 880, 896, 949, 966, 967, 975, 988, 996, 1026, 1032, 1092, 1124, 1134, 1202, 1220, 1249, 1296, 1327, 1346, 1349, 1384, 1404, 1444, 1534, 1581, 1608, 1645, 1648, 1676, 2246, 2250, 2261, 3123, 3144, 3146, 3173, 3189, 3201, 3236, 3236
Zero-point energy: 115.7 kcal/mol
Entropy at 298.15 K (vibrations below 60 cm^-1 counted as 60): 502.8 J/(mol K)
Rotational constants (GHz): 1.875, 0.195, 0.177

## O=[N+]([O-])c1ccc(/C=C\C=C/[SiH3])cc1, C10H11NO2Si

25
C10H11NO2Si
C 0.0165 -2.4370 -0.0861
H -1.2081 -4.0766 -0.7741
C 1.0251 1.7614 -0.3282
H -3.3030 -0.4771 0.1567
O -3.5742 -4.1308 -1.0707
C -1.1629 -0.4015 0.4290
C 1.3354 -0.4967 0.6934
C 1.3832 3.0568 -0.4458
C -2.3644 -1.0027 0.0829
O -4.6291 -2.2821 -0.6676
C -1.1738 -3.0520 -0.4397
H 3.4549 4.8059 -0.6603
H 0.1493 1.4158 -0.8658
H -1.1655 0.6105 0.8062
N -3.6130 -2.9589 -0.7253
C 0.0462 -1.1005 0.3315
H 2.3220 4.8039 1.4469
C 1.7450 0.7624 0.4427
Si 2.8102 3.9450 0.3495
H 2.7225 1.0458 0.8114
H 0.7460 3.6666 -1.0804
H 2.0299 -1.1578 1.1986
H 3.8130 3.0108 0.8941
C -2.3467 -2.3174 -0.3547
H 0.9416 -2.9940 -0.1443

Harmonic vibrations (cm^-1): 25, 34, 39, 51, 86, 122, 152, 185, 256, 280, 318, 343, 412, 430, 462, 505, 531, 588, 631, 636, 649, 697, 729, 747, 776, 781, 806, 822, 854, 870, 890, 951, 962, 972, 989, 991, 1001, 1034, 1034, 1052, 1122, 1134, 1198, 1200, 1231, 1278, 1330, 1343, 1380, 1385, 1431, 1456, 1532, 1580, 1600, 1646, 1647, 1672, 2248, 2256, 2260, 3124, 3155, 3159, 3183, 3190, 3204, 3235, 3235
Zero-point energy: 115.9 kcal/mol
Entropy at 298.15 K (vibrations below 60 cm^-1 counted as 60): 496.8 J/(mol K)
Rotational constants (GHz): 1.962, 0.206, 0.190